## Bonds broken and formed, computed (gas phase, 298.15 K, bond dissociation enthalpies in kJ/mol, from a machine-learned potential, ±1.8 kJ/mol)

O=CC=CC[SiH3] + ammonia, N → NC=CC[SiH3] + formaldehyde, C=O; broken C-C in O=CC=CC[SiH3] 412.8, N-H in ammonia, N 448.6; formed C-N in NC=CC[SiH3] 426.9, C-H in formaldehyde, C=O 368.5; ΔH 861.4 - 795.4 = 66.0 kJ/mol